**Bond dissociation enthalpies, calculated (isolated molecules, 298.15 K, machine-learned potential, ±0.019 eV)**

**[N-]=[N+]=NC(=O)CN**

bond: radicals formed; bond dissociation enthalpy (eV)
N-H: [N-]=[N+]=NC(=O)C[NH] + hydrogen atom, [H]; 4.381
C-C: [N-]=[N+]=N[C]=O + [CH2]N; 3.612
C-N: [CH2]C(=O)N=[N+]=[N-] + amino radical, [NH2]; 3.538
C-N: [N]=[N+]=[N-] + NC[C]=O; 3.378
C-H: [N-]=[N+]=NC(=O)[CH]N + hydrogen atom, [H]; 3.367

**[N-]=[N+]=NC(=O)CO**

O-H: [N-]=[N+]=NC(=O)C[O] + hydrogen atom, [H]; 4.759
C-O: [CH2]C(=O)N=[N+]=[N-] + hydroxyl radical, [OH]; 3.885
C-C: [N-]=[N+]=N[C]=O + [CH2]O; 3.774
C-H: [N-]=[N+]=NC(=O)[CH]O + hydrogen atom, [H]; 3.570
C-N: [N]=[N+]=[N-] + O=[C]CO; 3.448